Geometry and vibrations of CC(C)(CCl)C1CC1, C7H13Cl (computed, isolated molecules, Å, at the energy minimum):

Frequencies (harmonic, cm-1): 38, 99, 168, 231, 244, 271, 296, 317, 367, 377, 464, 514, 712, 751, 793, 838, 865, 894, 939, 953, 962, 1001, 1032, 1052, 1079, 1093, 1149, 1153, 1203, 1205, 1241, 1279, 1303, 1330, 1398, 1409, 1429, 1470, 1481, 1490, 1502, 1516, 1521, 1522, 3032, 3045, 3077, 3106, 3120, 3124, 3129, 3133, 3141, 3150, 3155, 3233, 3246
Zero-point energy: 488.3 kJ/mol
Entropy at 298.15 K (vibrations below 60 cm^-1 counted as 60): 393.2 J/(mol K)
Rotational constants (GHz): 3.330, 0.962, 0.909

21
C7H13Cl
H -0.115 -2.321 -0.594
H -1.488 1.026 -1.637
Cl 0.962 2.127 -2.293
C 1.215 0.764 -1.157
H 1.203 -2.720 0.592
H -1.061 -0.680 -1.661
H 1.400 -0.114 -1.771
H 0.678 2.040 1.201
H -1.515 -1.382 1.236
C -0.221 1.751 0.654
H -0.538 2.598 0.048
C -1.214 0.181 -1.009
C 0.040 0.521 -0.212
H -1.003 1.531 1.380
C -0.461 -1.498 1.434
C 0.499 -0.613 0.696
H -0.219 -1.766 2.451
C 0.387 -2.065 0.327
H 1.391 -0.357 1.257
H 2.115 1.006 -0.596
H -2.053 -0.029 -0.348